**Isomers, calculated (gas phase, 298.15 K)**

**C5H9NO4 (±0.5 kcal/mol)**

isomer: relative enthalpy (kcal/mol)
CCOC(=O)[C@H](N)C(=O)O: 0.0
COC(=O)[C@H](N)OC(C)=O: 6.1
N[C@H](CO)C(=O)OCC=O: 25.9
O=C(O)[C@H]1CN(O)CCO1: 51.1

**C5H9NS (±0.17 kcal/mol)**

N/C(=C\S)C1CC1: 0.0
N/C(=C/S)C1CC1: 3.3

**C4H7NO4 (±0.19 kcal/mol)**

O=[N+]([O-])[C@H]1C[C@@H](O)CO1: 0.0
O=[N+]([O-])[C@H]1C[C@H](O)CO1: 1.6

**C11H13BO5 (±0.7 kcal/mol)**

O=C(CCc1ccccc1)OC(=O)CB(O)O: 0.0
COc1ccc([C@H]2COC(=O)[C@@H]2B(O)O)cc1: 15.5
C=C[C@H](OC(=O)CB(O)O)Oc1ccccc1: 27.5
COc1ccc(CC(=O)C(=O)CB(O)O)cc1: 29.1
COc1ccc(C(=O)CCC(=O)B(O)O)cc1: 31.5
COc1ccc(C(=O)/C=C\[C@H](O)B(O)O)cc1: 39.3